# Computed bonds broken and formed (isolated molecules, 298.15 K, bond dissociation enthalpies in kJ/mol, ±2 kJ/mol)

NCc1ccc(S)cn1 + ClCl -> NCc1cc(Cl)c(S)cn1 + Cl
Broken: C-H in NCc1ccc(S)cn1 470, Cl-Cl in ClCl 242
Formed: C-Cl in NCc1cc(Cl)c(S)cn1 404, H-Cl in Cl 431
ΔH = 712 - 835 = -123 kJ/mol